Calculated reaction thermochemistry (gas phase, 298.15 K, machine-learned potential, ±3 kJ/mol)

reaction	type	ΔH (kJ/mol)	ΔG (kJ/mol)
CCC(=O)NCC(=O)O + C = CCC + O=CNCC(=O)O	exchange of groups with methane	37.2	31.8
CCC(=O)NCC(C)=O + CO = CCC(=O)NCC(C)(O)OC	addition of methanol to the carbonyl group	-43.9	17.1